Calculated tautomers (isolated molecules, 298.15 K, from a machine-learned potential, ±1.7 kJ/mol):

| tautomer A | tautomer B | ΔH (A to B) (kJ/mol) | ΔG (A to B) (kJ/mol) |
| --- | --- | --- | --- |
| CC=C(O)C=[N+]([O-])O | CCC(=O)C[N+](=O)[O-] | -53.6 | -56.0 |
| CCC(=O)C=[N+]([O-])O | CCC(=O)C[N+](=O)[O-] | -15.1 | -20.3 |
| CCC(O)=C[N+](=O)[O-] | CCC(=O)C[N+](=O)[O-] | 1.3 | -3.9 |
| CC=C(O)C[N+](=O)[O-] | CCC(=O)C[N+](=O)[O-] | -29.5 | -31.6 |
| C=CC(O)=CC(F)F | C=CC(=O)CC(F)F | -34.0 | -36.1 |
| CN1CCC(=[N+]([O-])O)C1 | CN1CCC([N+](=O)[O-])C1 | -44.6 | -44.3 |
| N=C(O)C1C2CCCC21 | NC(=O)C1C2CCCC21 | -54.5 | -57.1 |
| NC(O)=C1C2CCCC12 | NC(=O)C1C2CCCC21 | -146.8 | -145.3 |
| CC(C=[N+]([O-])O)N(C)C | CC(C[N+](=O)[O-])N(C)C | -48.9 | -49.1 |
| N=C(O)C1CCN(O)C1 | NC(=O)C1CCN(O)C1 | -52.7 | -53.6 |
| NC(O)=C1CCN(O)C1 | NC(=O)C1CCN(O)C1 | -102.1 | -98.2 |